**Calculated hydrolysis of the C(=O)-O bond with O by substituent (gas phase, 298.15 K, machine-learned potential, ±0.8 kcal/mol)**

{"substituent": "methylsulfonyl", "molecule": "CS(=O)(=O)COC(=O)c1cccc(S(C)(=O)=O)c1", "product": "CS(=O)(=O)CO + CS(=O)(=O)c1cccc(C(=O)O)c1", "reaction_enthalpy_kcal_per_mol": -0.5}
{"substituent": "fluoro", "molecule": "CS(=O)(=O)c1cccc(C(=O)OCF)c1", "product": "CS(=O)(=O)c1cccc(C(=O)O)c1 + OCF", "reaction_enthalpy_kcal_per_mol": -0.2}
{"substituent": "nitro", "molecule": "CS(=O)(=O)c1cccc(C(=O)OC[N+](=O)[O-])c1", "product": "CS(=O)(=O)c1cccc(C(=O)O)c1 + O=[N+]([O-])CO", "reaction_enthalpy_kcal_per_mol": -0.1}
{"substituent": "chloro", "molecule": "CS(=O)(=O)c1cccc(C(=O)OCCl)c1", "product": "CS(=O)(=O)c1cccc(C(=O)O)c1 + OCCl", "reaction_enthalpy_kcal_per_mol": 0.7}
{"substituent": "bromo", "molecule": "CS(=O)(=O)c1cccc(C(=O)OCBr)c1", "product": "CS(=O)(=O)c1cccc(C(=O)O)c1 + OCBr", "reaction_enthalpy_kcal_per_mol": 0.9}
{"substituent": "formyl", "molecule": "CS(=O)(=O)c1cccc(C(=O)OCC=O)c1", "product": "CS(=O)(=O)c1cccc(C(=O)O)c1 + O=CCO", "reaction_enthalpy_kcal_per_mol": 1.1}
{"substituent": "acetyl", "molecule": "CC(=O)COC(=O)c1cccc(S(C)(=O)=O)c1", "product": "CC(=O)CO + CS(=O)(=O)c1cccc(C(=O)O)c1", "reaction_enthalpy_kcal_per_mol": 1.3}
{"substituent": "methoxy", "molecule": "COCOC(=O)c1cccc(S(C)(=O)=O)c1", "product": "COCO + CS(=O)(=O)c1cccc(C(=O)O)c1", "reaction_enthalpy_kcal_per_mol": 1.3}
{"substituent": "carboxy", "molecule": "CS(=O)(=O)c1cccc(C(=O)OCC(=O)O)c1", "product": "CS(=O)(=O)c1cccc(C(=O)O)c1 + O=C(O)CO", "reaction_enthalpy_kcal_per_mol": 1.6}
{"substituent": "trifluoromethyl", "molecule": "CS(=O)(=O)c1cccc(C(=O)OCC(F)(F)F)c1", "product": "CS(=O)(=O)c1cccc(C(=O)O)c1 + OCC(F)(F)F", "reaction_enthalpy_kcal_per_mol": 1.6}
{"substituent": "carbamoyl", "molecule": "CS(=O)(=O)c1cccc(C(=O)OCC(N)=O)c1", "product": "CS(=O)(=O)c1cccc(C(=O)O)c1 + NC(=O)CO", "reaction_enthalpy_kcal_per_mol": 2.0}
{"substituent": "methylthio", "molecule": "CSCOC(=O)c1cccc(S(C)(=O)=O)c1", "product": "CS(=O)(=O)c1cccc(C(=O)O)c1 + CSCO", "reaction_enthalpy_kcal_per_mol": 2.1}
{"substituent": "cyano", "molecule": "CS(=O)(=O)c1cccc(C(=O)OCC#N)c1", "product": "CS(=O)(=O)c1cccc(C(=O)O)c1 + N#CCO", "reaction_enthalpy_kcal_per_mol": 2.2}
{"substituent": "acetamido", "molecule": "CC(=O)NCOC(=O)c1cccc(S(C)(=O)=O)c1", "product": "CC(=O)NCO + CS(=O)(=O)c1cccc(C(=O)O)c1", "reaction_enthalpy_kcal_per_mol": 3.0}
{"substituent": "ethynyl", "molecule": "C#CCOC(=O)c1cccc(S(C)(=O)=O)c1", "product": "C#CCO + CS(=O)(=O)c1cccc(C(=O)O)c1", "reaction_enthalpy_kcal_per_mol": 3.4}
{"substituent": "aminomethyl", "molecule": "CS(=O)(=O)c1cccc(C(=O)OCCN)c1", "product": "CS(=O)(=O)c1cccc(C(=O)O)c1 + NCCO", "reaction_enthalpy_kcal_per_mol": 3.4}
{"substituent": "mercapto", "molecule": "CS(=O)(=O)c1cccc(C(=O)OCS)c1", "product": "CS(=O)(=O)c1cccc(C(=O)O)c1 + OCS", "reaction_enthalpy_kcal_per_mol": 3.5}
{"substituent": "hydroxy", "molecule": "CS(=O)(=O)c1cccc(C(=O)OCO)c1", "product": "CS(=O)(=O)c1cccc(C(=O)O)c1 + OCO", "reaction_enthalpy_kcal_per_mol": 3.7}
{"substituent": "hydroxymethyl", "molecule": "CS(=O)(=O)c1cccc(C(=O)OCCO)c1", "product": "CS(=O)(=O)c1cccc(C(=O)O)c1 + OCCO", "reaction_enthalpy_kcal_per_mol": 4.0}
{"substituent": "vinyl", "molecule": "C=CCOC(=O)c1cccc(S(C)(=O)=O)c1", "product": "C=CCO + CS(=O)(=O)c1cccc(C(=O)O)c1", "reaction_enthalpy_kcal_per_mol": 4.3}
{"substituent": "amino", "molecule": "CS(=O)(=O)c1cccc(C(=O)OCN)c1", "product": "CS(=O)(=O)c1cccc(C(=O)O)c1 + NCO", "reaction_enthalpy_kcal_per_mol": 4.6}
{"substituent": "cyclopropyl", "molecule": "CS(=O)(=O)c1cccc(C(=O)OCC2CC2)c1", "product": "CS(=O)(=O)c1cccc(C(=O)O)c1 + OCC1CC1", "reaction_enthalpy_kcal_per_mol": 4.8}
{"substituent": "H", "molecule": "COC(=O)c1cccc(S(C)(=O)=O)c1", "product": "CO + CS(=O)(=O)c1cccc(C(=O)O)c1", "reaction_enthalpy_kcal_per_mol": 5.3}
{"substituent": "dimethylamino", "molecule": "CN(C)COC(=O)c1cccc(S(C)(=O)=O)c1", "product": "CN(C)CO + CS(=O)(=O)c1cccc(C(=O)O)c1", "reaction_enthalpy_kcal_per_mol": 5.4}
{"substituent": "methyl", "molecule": "CCOC(=O)c1cccc(S(C)(=O)=O)c1", "product": "CCO + CS(=O)(=O)c1cccc(C(=O)O)c1", "reaction_enthalpy_kcal_per_mol": 5.4}
{"substituent": "ethyl", "molecule": "CCCOC(=O)c1cccc(S(C)(=O)=O)c1", "product": "CCCO + CS(=O)(=O)c1cccc(C(=O)O)c1", "reaction_enthalpy_kcal_per_mol": 5.6}
{"substituent": "isopropyl", "molecule": "CC(C)COC(=O)c1cccc(S(C)(=O)=O)c1", "product": "CC(C)CO + CS(=O)(=O)c1cccc(C(=O)O)c1", "reaction_enthalpy_kcal_per_mol": 5.6}
{"substituent": "tert-butyl", "molecule": "CC(C)(C)COC(=O)c1cccc(S(C)(=O)=O)c1", "product": "CC(C)(C)CO + CS(=O)(=O)c1cccc(C(=O)O)c1", "reaction_enthalpy_kcal_per_mol": 5.8}